Isomers, computed (isolated molecules, 298.15 K, machine-learned potential, ±0.009 eV)

C7H18N4O3S

isomer: ΔH relative to the lowest isomer listed (eV)
NN[C@H](CO)[C@@H]1CN[C@H](CS(N)(=O)=O)C1: 0.000
NN[C@H](CO)[C@@H]1CN[C@@H](CS(N)(=O)=O)C1: 0.002
NN[C@H](CO)[C@H]1CN[C@@H](CS(N)(=O)=O)C1: 0.052
NN[C@H](CO)[C@H]1CN[C@H](CS(N)(=O)=O)C1: 0.091

C9H13NO

CC(C)CC(=O)/C=C/CC#N: 0.000
CC(C)CC(=O)/C=C\CC#N: 0.064

C6H12N2O2

CC(=O)[C@H]1O[C@@H]1N(C)CN: 0.000
CC(=O)[C@H]1O[C@H]1N(C)CN: 0.069